**Conformers (calculated, isolated molecules, atoms numbered as in the SMILES, hydrogens last, machine-learned potential, ±0.1 kcal/mol)**

COCC(=O)O[C@@H](C)CSC:

conformer,shape,energy above the lowest (kcal/mol)
1,C1-O2-C3-C4 -72°; O2-C3-C4-O5 -8°; C3-C4-O6-C7 169°; C4-O6-C7-C8 136°; O6-C7-C9-S10 56°,0.00
2,C1-O2-C3-C4 -75°; O2-C3-C4-O5 2°; C3-C4-O6-C7 179°; C4-O6-C7-C8 158°; O6-C7-C9-S10 168°,0.27
3,C1-O2-C3-C4 75°; O2-C3-C4-O5 -2°; C3-C4-O6-C7 -180°; C4-O6-C7-C8 158°; O6-C7-C9-S10 -63°,1.11
4,C1-O2-C3-C4 75°; O2-C3-C4-O5 -3°; C3-C4-O6-C7 179°; C4-O6-C7-C8 83°; O6-C7-C9-S10 64°,1.24

CC(=O)Oc1cc(Cl)on1:

conformer,shape,energy above the lowest (kcal/mol)
1,C1-C2-O4-C5 180°; C2-O4-C5-C6 0°,0.00
2,C1-C2-O4-C5 -16°; C2-O4-C5-C6 139°,4.03

CO[C@@H](Cl)CCOc1ccccc1:

conformer,shape,energy above the lowest (kcal/mol)
1,C1-O2-C3-Cl4 72°; O2-C3-C5-C6 62°; C3-C5-C6-O7 61°; C5-C6-O7-C8 -178°; C6-O7-C8-C9 -1°,0.00
2,C1-O2-C3-Cl4 69°; O2-C3-C5-C6 175°; C3-C5-C6-O7 -61°; C5-C6-O7-C8 -179°; C6-O7-C8-C9 178°,0.20
3,C1-O2-C3-Cl4 69°; O2-C3-C5-C6 -55°; C3-C5-C6-O7 180°; C5-C6-O7-C8 -179°; C6-O7-C8-C9 179°,1.28

O=Cc1ccc2nocc2c1CCc1cccc2ncncc12:

conformer,shape,energy above the lowest (kcal/mol)
1,O1-C2-C3-C4 -173°; C10-C11-C12-C13 97°; C11-C12-C13-C14 -58°; C12-C13-C14-C15 100°,0.00
2,O1-C2-C3-C4 173°; C10-C11-C12-C13 -97°; C11-C12-C13-C14 56°; C12-C13-C14-C15 -100°,0.02
3,O1-C2-C3-C4 4°; C10-C11-C12-C13 -97°; C11-C12-C13-C14 56°; C12-C13-C14-C15 -100°,0.58
4,O1-C2-C3-C4 -169°; C10-C11-C12-C13 91°; C11-C12-C13-C14 -169°; C12-C13-C14-C15 100°,0.87

O=S(=O)(NB(O)O)c1cn[nH]c1:

conformer,shape,energy above the lowest (kcal/mol)
1,O1-S2-N4-B5 19°; S2-N4-B5-O6 -7°; N4-B5-O6-H14 -6°; N4-B5-O7-H15 177°; O1-S2-C8-C9 -44°; hydrogen bond O6-H···O1 1.91 Å,0.00
2,O1-S2-N4-B5 22°; S2-N4-B5-O6 -8°; N4-B5-O6-H14 -7°; N4-B5-O7-H15 177°; O1-S2-C8-C9 160°; hydrogen bond O6-H···O1 1.92 Å,0.25
3,O1-S2-N4-B5 -159°; S2-N4-B5-O6 -170°; N4-B5-O6-H14 4°; N4-B5-O7-H15 9°; O1-S2-C8-C9 -25°; hydrogen bond O7-H···O3 1.93 Å,4.18
4,O1-S2-N4-B5 44°; S2-N4-B5-O6 -174°; N4-B5-O6-H14 -176°; N4-B5-O7-H15 -176°; O1-S2-C8-C9 160°,7.42
5,O1-S2-N4-B5 -176°; S2-N4-B5-O6 176°; N4-B5-O6-H14 178°; N4-B5-O7-H15 178°; O1-S2-C8-C9 164°,7.53

CCc1c[nH]c(Cc2ccccc2)n1:

conformer,shape,energy above the lowest (kcal/mol)
1,C1-C2-C3-C4 -118°; N5-C6-C7-C8 -29°; C6-C7-C8-C9 -75°,0.00
2,C1-C2-C3-C4 116°; N5-C6-C7-C8 -16°; C6-C7-C8-C9 91°,0.01
3,C1-C2-C3-C4 -115°; N5-C6-C7-C8 43°; C6-C7-C8-C9 65°,0.12